Geometry of O=[N+]([O-])CC#Cc1ccc(Cl)cc1, C9H6ClNO2 (calculated, gas phase, Å, at the energy minimum)

19
O=[N+]([O-])CC#Cc1ccc(Cl)cc1 C9H6ClNO2
Cl 0.67 3.35 3.90
C 0.49 2.19 2.63
N -1.17 -1.96 -3.41
C -0.04 -1.46 -1.33
H 0.48 1.98 -0.74
C 0.42 1.67 0.29
O -0.74 -1.24 -4.30
H 0.77 -2.57 -2.93
C 0.20 0.33 0.60
C 0.13 -0.07 1.93
C -0.16 -2.44 -2.39
H 0.73 3.65 1.08
C 0.27 0.86 2.95
C 0.57 2.61 1.31
H -0.54 -3.39 -2.02
H 0.22 0.56 3.99
C 0.07 -0.64 -0.45
H -0.05 -1.11 2.17
O -2.32 -2.32 -3.26

Rotational constants (GHz): 2.761, 0.211, 0.203